## Tautomeric equilibria (calculated, isolated molecules, 298.15 K, ±0.7 kcal/mol)

tautomer A                   tautomer B                   ΔH (A to B) (kcal/mol)  ΔG (A to B) (kcal/mol)  B at equilibrium (%)
OC(=NCF)Nc1ccc(C(F)(F)F)cc1  O=C(NCF)Nc1ccc(C(F)(F)F)cc1  -14.3                   -14.3                   >99
OC(=Nc1ccc(C(F)(F)F)cc1)NCF  O=C(NCF)Nc1ccc(C(F)(F)F)cc1  -12.5                   -12.5                   >99
NCc1ncc(Cl)[nH]1             NCc1nc(Cl)c[nH]1             -2.0                    -1.9                    96